Cube of single atoms of C, C19, computed

Start (Å):
C 0.01 -0.07 0.03
C 1.49 0.13 0.01
C 3.09 0.10 -0.05
C 3.32 1.35 0.00
C 3.22 2.93 0.02
C 2.17 3.40 -0.04
C 0.51 3.21 -0.04
C 0.07 2.19 0.07
C 0.05 0.02 2.43
C 2.18 0.09 3.25
C 3.33 0.59 3.29
C 3.29 2.15 3.35
C 2.89 3.27 3.34
C 1.43 3.30 3.22
C -0.04 3.06 3.31
C -0.03 1.50 3.29
C 3.31 0.00 1.62
C 3.24 3.36 1.56
C -0.01 3.22 1.71

Relaxed: C19
Energy released: 761 kcal/mol, ±2%

---

Fish of single atoms of C and O, C6O9

Start (Å):
O (3.96, 0.03, -0.04); O (2.77, 0.69, -0.06); O (1.48, 1.33, -0.05); O (0.17, 1.94, -0.09); O (-0.92, 1.26, 0.00); O (-1.93, 0.38, -0.04); O (-3.04, -0.61, 0.01); C (-4.09, -1.50, -0.00); O (-4.12, -0.04, 0.09); C (-4.06, 1.44, 0.11); C (-2.93, 0.51, -0.04); O (-0.92, -1.29, 0.01); C (0.20, -1.86, -0.03); C (1.54, -1.29, 0.01); C (2.69, -0.63, 0.06)

Relaxed: C3O4, C3O3 and O2 (oxygen)
Energy released: 995 kcal/mol, ±2%

Heated to 2200 K, 1.5 ps at each temperature: 6 CO, O2 and O

---

Ladder of single atoms of Mg and O, Mg8O9

Start (Å):
O -0.06 -0.08 0.06
Mg -0.03 1.76 -0.03
O 0.05 3.54 -0.02
Mg -0.02 5.33 0.02
O 0.02 7.10 -0.05
Mg 0.01 8.84 -0.05
O 0.00 10.59 -0.07
Mg 3.65 0.12 0.13
O 3.65 1.78 -0.02
Mg 3.76 3.58 -0.05
O 3.74 5.36 0.05
Mg 3.76 6.99 -0.08
O 3.69 8.86 -0.04
Mg 3.75 10.73 0.03
O 1.81 2.10 0.09
Mg 1.84 5.54 -0.02
O 1.78 8.99 0.03

Relaxed: Mg8O9
Energy released: 24.7 eV, ±2%

Relaxed positions (Å):
O (1.79, 1.68, -1.54); Mg (0.47, 2.31, -0.43); O (-0.75, 3.76, -0.28); Mg (-1.59, 5.37, -0.20); O (-0.42, 6.37, 0.77); Mg (1.17, 7.44, 0.71); O (1.44, 8.77, -0.69); Mg (3.11, 2.55, -0.63); O (4.28, 3.94, -0.04); Mg (3.16, 4.20, 1.45); O (2.37, 5.86, 0.86); Mg (3.99, 5.80, -0.47); O (4.49, 7.40, -1.17); Mg (3.36, 8.74, -0.77); O (1.72, 3.08, 0.98); Mg (0.69, 4.73, 0.76); O (2.15, 9.12, 0.69)

---

Snake of single atoms of Ca and F, Ca6F6

Start (Å):
F (-0.02, -0.01, -0.07); Ca (1.26, 1.96, -0.06); Ca (2.97, 3.12, -0.08); Ca (4.67, 1.63, -0.01); F (5.87, -0.27, 0.02); Ca (7.27, -2.19, 0.02); Ca (9.19, -2.94, 0.01); F (10.59, -1.29, 0.04); Ca (11.74, 0.66, 0.03); F (13.19, 2.40, 0.05); F (15.21, 2.78, 0.03); F (16.61, 1.01, -0.03)

Relaxed: Ca6F6
Energy released: 618 kcal/mol, ±2%

Heated to 2200 K, 1.5 ps at each temperature: Ca5F5 and CaF

---

Snake of single atoms of Ca, Ca12

Start (Å):
Ca (-0.06, 0.10, -0.06); Ca (1.28, 2.00, 0.04); Ca (3.19, 3.08, -0.15); Ca (4.84, 1.63, -0.16); Ca (6.17, -0.34, -0.01); Ca (7.49, -2.30, 0.02); Ca (9.45, -3.03, -0.07); Ca (10.97, -1.37, 0.05); Ca (12.25, 0.79, -0.08); Ca (13.65, 2.55, -0.04); Ca (15.66, 2.88, -0.02); Ca (17.17, 1.02, 0.01)

Relaxed: Ca12
Energy released: 862 kcal/mol, ±2%

---

Wheel of single atoms of C and N, C22N4

Start (Å):
C 3.77 0.02 0.06
C 3.48 1.43 -0.01
C 2.96 2.47 -0.04
C 1.87 3.34 -0.11
C 0.64 3.56 -0.00
C -0.65 3.59 0.01
C -1.98 3.36 -0.04
C -2.80 2.35 -0.07
C -3.44 1.22 -0.01
C -3.86 -0.05 0.07
C -3.48 -1.23 -0.01
C -2.82 -2.32 0.01
C -1.97 -3.37 -0.06
C -0.66 -3.69 0.05
C 0.64 -3.54 0.02
C 1.89 -3.36 0.02
C 2.80 -2.40 -0.03
C 3.50 -1.37 -0.13
N -1.27 0.07 0.07
N -0.06 0.01 0.12
N 1.39 0.03 -0.05
N 2.51 -0.07 0.04
C -0.02 -2.47 -0.02
C -0.03 -1.23 -0.08
C 0.07 1.27 -0.01
C -0.07 2.58 -0.04

Relaxed: C22N4
Energy released: 29.5 eV, ±2%